## Calculated conformers (isolated molecules, atoms numbered as in the SMILES, hydrogens last, machine-learned potential, ±0.4 kJ/mol)

### N#C[C@H](Cc1cccs1)c1ccc(F)cc1

conformer: shape | relative energy (kJ/mol)
1: C2-C3-C4-C5 176°; C3-C4-C5-C6 100°; C2-C3-C10-C11 -147° | 0.0
2: C2-C3-C4-C5 -67°; C3-C4-C5-C6 80°; C2-C3-C10-C11 28° | 0.6
3: C2-C3-C4-C5 64°; C3-C4-C5-C6 -86°; C2-C3-C10-C11 -149° | 3.7
4: C2-C3-C4-C5 64°; C3-C4-C5-C6 89°; C2-C3-C10-C11 36° | 6.9

### C=C[C@@H]1CC[C@H](C(C)C)CC1

1: C1-C2-C3-C4 -119°; C5-C6-C7-C8 168°; C2 on C3 axial; C7 on C6 equatorial | 0.0
2: C1-C2-C3-C4 -10°; C5-C6-C7-C8 57°; C2 on C3 axial; C7 on C6 equatorial | 0.1
3: C1-C2-C3-C4 -119°; C5-C6-C7-C8 -76°; C2 on C3 equatorial; C7 on C6 axial | 12.9
4: C1-C2-C3-C4 121°; C5-C6-C7-C8 -77°; C2 on C3 equatorial; C7 on C6 axial | 14.2
5: C1-C2-C3-C4 -121°; C5-C6-C7-C8 178° | 16.0